## Tautomeric equilibria (calculated, isolated molecules, 298.15 K, ±2 kJ/mol)

tautomer A: tautomer B | ΔH (A to B) (kJ/mol) | ΔG (A to B) (kJ/mol) | B at equilibrium (%)
- C#CCC1=CC(=O)C=CC1=O: C#CC=C1C=C(O)C=CC1=O | 8 | 9 | 2
- C#CCC1=CC(=O)C=CC1=O: C#CC=C1CC(=O)C=CC1=O | 8 | 7 | 6
- C=CCC1=CC(=O)C=CC1=O: CC=CC1=CC(=O)C=CC1=O | -16 | -16 | >99
- C=CCC1=CC(=O)C=CC1=O: C=CC=C1C=C(O)C=CC1=O | 4 | 6 | 10
- C=CCC1=CC(=O)C=CC1=O: C=CC=C1CC(=O)C=CC1=O | 2 | 2 | 33
- CC1=CC(=O)C=CC1=O: C=C1C=C(O)C=CC1=O | 37 | 39 | <1
- CC1=CC(=O)C=CC1=O: C=C1CC(=O)C=CC1=O | 32 | 32 | <1
- CCC1=CC(=O)C=CC1=O: C=Cc1cc(O)ccc1O | -12 | -11 | 99
- CCC1=CC(=O)C=CC1=O: CC=C1C=C(O)C=CC1=O | 24 | 23 | <1
- CCC1=CC(=O)C=CC1=O: C=CC1=C(O)C=CC(=O)C1 | 46 | 45 | <1
- CCC1=CC(=O)C=CC1=O: CC=C1CC(=O)C=CC1=O | 18 | 16 | <1
- N#CCC1=CC(=O)C=CC1=O: N#CC=C1C=C(O)C=CC1=O | 14 | 15 | <1
- N#CCC1=CC(=O)C=CC1=O: N#CC=C1CC(=O)C=CC1=O | 18 | 17 | <1
- NC(=O)C1=CC(=O)C=CC1=O: N=C(O)C1=CC(=O)C=CC1=O | 54 | 55 | <1
- NC1=CC(=O)C=CC1=O: N=C1C=C(O)C=CC1=O | 51 | 52 | <1
- Nc1ccc(C2=CC(=O)C=CC2=O)cc1: N=C1C=CC(=C2CC(=O)C=CC2=O)C=C1 | 99 | 99 | <1
- Nc1ccc(C2=CC(=O)C=CC2=O)cc1: N=C1C=CC(C2=CC(=O)C=CC2=O)=CC1 | 116 | 115 | <1
- Nc1ccc(C2=CC(=O)C=CC2=O)cc1: N=C1C=CC(=C2C=C(O)C=CC2=O)C=C1 | 96 | 97 | <1
- Nc1ccc(C2=CC(=O)C=CC2=O)cc1: N=C1C=CC(C2=CC(=O)C=CC2=O)C=C1 | 113 | 114 | <1